Conformers, calculated (isolated molecules, atoms numbered as in the SMILES, hydrogens last, ±0.4 kJ/mol):

**NCC(=S)c1ccc(C(F)(F)F)cc1**

conformer,shape,ΔE (kJ/mol)
1,H15-N1-C2-C3 -56°; N1-C2-C3-S4 4°; C2-C3-C5-C6 171°; C7-C8-C9-F10 -46°,0.0
2,H15-N1-C2-C3 -61°; N1-C2-C3-S4 117°; C2-C3-C5-C6 -26°; C7-C8-C9-F10 77°,5.6
3,H15-N1-C2-C3 -57°; N1-C2-C3-S4 -114°; C2-C3-C5-C6 23°; C7-C8-C9-F10 -64°,5.6
4,H15-N1-C2-C3 63°; N1-C2-C3-S4 -98°; C2-C3-C5-C6 160°; C7-C8-C9-F10 51°,6.1
5,H15-N1-C2-C3 180°; N1-C2-C3-S4 98°; C2-C3-C5-C6 21°; C7-C8-C9-F10 160°,6.2

**NCC(=S)c1ccncc1**

conformer,shape,ΔE (kJ/mol)
1,H11-N1-C2-C3 -58°; N1-C2-C3-S4 0°; C2-C3-C5-C6 180°,0.0
2,H11-N1-C2-C3 -57°; N1-C2-C3-S4 -114°; C2-C3-C5-C6 25°,5.3
3,H11-N1-C2-C3 179°; N1-C2-C3-S4 98°; C2-C3-C5-C6 21°,6.8
4,H11-N1-C2-C3 -168°; N1-C2-C3-S4 124°; C2-C3-C5-C6 150°,12.4

**NCC(O)=S**

conformer,shape,ΔE (kJ/mol)
1,H6-N1-C2-C3 -135°; N1-C2-C3-O4 10°; C2-C3-O4-H10 -3°; hydrogen bond O4-H···N1 1.84 Å,0.0
2,H6-N1-C2-C3 61°; N1-C2-C3-O4 55°; C2-C3-O4-H10 -180°,3.8
3,H6-N1-C2-C3 -63°; N1-C2-C3-O4 46°; C2-C3-O4-H10 179°,9.5
4,H6-N1-C2-C3 -70°; N1-C2-C3-O4 0°; C2-C3-O4-H10 0°; hydrogen bond O4-H···N1 2.11 Å,24.4
5,H6-N1-C2-C3 58°; N1-C2-C3-O4 76°; C2-C3-O4-H10 7°,32.2

**NCCC(=S)Br**

conformer,shape,ΔE (kJ/mol)
1,H7-N1-C2-C3 63°; N1-C2-C3-C4 -61°; C2-C3-C4-S5 103°,0.0
2,H7-N1-C2-C3 67°; N1-C2-C3-C4 -63°; C2-C3-C4-S5 113°,2.2
3,H7-N1-C2-C3 -62°; N1-C2-C3-C4 -180°; C2-C3-C4-S5 98°,3.0
4,H7-N1-C2-C3 176°; N1-C2-C3-C4 -56°; C2-C3-C4-S5 115°,3.4
5,H7-N1-C2-C3 -71°; N1-C2-C3-C4 180°; C2-C3-C4-S5 -105°,3.9

**NCCC(=S)CF**

conformer,shape,ΔE (kJ/mol)
1,H8-N1-C2-C3 -60°; N1-C2-C3-C4 -51°; C2-C3-C4-S5 123°; C3-C4-C6-F7 -34°,0.0
2,H8-N1-C2-C3 57°; N1-C2-C3-C4 -66°; C2-C3-C4-S5 102°; C3-C4-C6-F7 -21°,1.3
3,H8-N1-C2-C3 57°; N1-C2-C3-C4 -180°; C2-C3-C4-S5 105°; C3-C4-C6-F7 -20°,3.1
4,H8-N1-C2-C3 -58°; N1-C2-C3-C4 71°; C2-C3-C4-S5 -106°; C3-C4-C6-F7 21°,5.3
5,H8-N1-C2-C3 -69°; N1-C2-C3-C4 180°; C2-C3-C4-S5 -105°; C3-C4-C6-F7 17°,5.3

**NCCC(=S)Cc1ccccc1**

conformer,shape,ΔE (kJ/mol)
1,H13-N1-C2-C3 -59°; N1-C2-C3-C4 -67°; C2-C3-C4-S5 95°; C3-C4-C6-C7 -72°; C4-C6-C7-C8 109°,0.0
2,H13-N1-C2-C3 -78°; N1-C2-C3-C4 59°; C2-C3-C4-S5 75°; C3-C4-C6-C7 -69°; C4-C6-C7-C8 109°,0.5
3,H13-N1-C2-C3 -175°; N1-C2-C3-C4 -51°; C2-C3-C4-S5 129°; C3-C4-C6-C7 -60°; C4-C6-C7-C8 117°,0.6
4,H13-N1-C2-C3 72°; N1-C2-C3-C4 70°; C2-C3-C4-S5 93°; C3-C4-C6-C7 -59°; C4-C6-C7-C8 114°,1.4